# Computed vibrations (gas phase, harmonic)

## CSCC(=O)C[C@@H](O)c1ccc(N)cc1, C11H15NO2S

Frequencies (harmonic, cm-1): 44, 50, 58, 78, 114, 125, 156, 170, 204, 215, 263, 274, 284, 338, 351, 375, 413, 438, 472, 519, 545, 566, 607, 620, 651, 661, 718, 726, 748, 780, 822, 832, 846, 861, 908, 933, 956, 976, 983, 997, 1016, 1034, 1087, 1105, 1112, 1146, 1188, 1199, 1224, 1236, 1253, 1279, 1305, 1325, 1354, 1359, 1364, 1399, 1446, 1452, 1460, 1468, 1470, 1484, 1558, 1633, 1656, 1674, 1743, 3036, 3046, 3055, 3061, 3105, 3132, 3142, 3147, 3164, 3172, 3181, 3210, 3567, 3670, 3735
Zero-point energy: 154.6 kcal/mol
Entropy at 298.15 K (vibrations below 60 cm^-1 counted as 60): 520.5 J/(mol K)
Rotational constants (GHz): 0.706, 0.456, 0.336

## NCOB(O)[C@@]1(Cl)CCCCCCS1, C8H17BClNO2S

Frequencies (harmonic, cm-1): 19, 52, 67, 102, 108, 148, 158, 170, 196, 233, 247, 267, 296, 319, 327, 350, 365, 418, 432, 488, 521, 532, 624, 628, 646, 688, 699, 749, 792, 804, 815, 862, 876, 937, 941, 961, 976, 984, 1040, 1045, 1072, 1099, 1112, 1137, 1165, 1170, 1194, 1237, 1270, 1281, 1295, 1316, 1326, 1335, 1370, 1382, 1388, 1392, 1402, 1404, 1413, 1470, 1476, 1484, 1487, 1493, 1500, 1521, 1525, 1673, 3018, 3020, 3031, 3036, 3056, 3058, 3068, 3072, 3079, 3085, 3092, 3108, 3136, 3154, 3532, 3625, 3802
Zero-point energy: 164.7 kcal/mol
Entropy at 298.15 K (vibrations below 60 cm^-1 counted as 60): 519.9 J/(mol K)
Rotational constants (GHz): 0.828, 0.347, 0.321

## C=Cc1cccc(C#N)c1C(/C=C/CCO)=C(/OC)c1nnno1, C17H16N4O3

Frequencies (harmonic, cm-1): 18, 34, 42, 48, 57, 64, 73, 95, 109, 111, 120, 140, 146, 156, 165, 182, 202, 215, 261, 289, 289, 311, 321, 342, 356, 391, 422, 446, 464, 484, 505, 515, 555, 573, 588, 620, 654, 678, 691, 703, 718, 739, 778, 787, 818, 828, 857, 894, 905, 931, 940, 948, 979, 991, 1000, 1012, 1016, 1038, 1048, 1051, 1074, 1086, 1098, 1121, 1132, 1182, 1189, 1194, 1203, 1243, 1249, 1257, 1283, 1305, 1320, 1324, 1330, 1347, 1354, 1362, 1408, 1419, 1420, 1449, 1479, 1485, 1488, 1498, 1506, 1509, 1510, 1559, 1616, 1631, 1648, 1677, 1677, 2274, 3027, 3034, 3042, 3087, 3102, 3109, 3149, 3165, 3166, 3167, 3182, 3191, 3204, 3217, 3244, 3787
Zero-point energy: 192.3 kcal/mol
Entropy at 298.15 K (vibrations below 60 cm^-1 counted as 60): 673.1 J/(mol K)
Rotational constants (GHz): 0.345, 0.198, 0.162

## C=Cc1cccc(C#N)c1C(/C=C/CCO)=C(\OC)c1nnno1, C17H16N4O3

Frequencies (harmonic, cm-1): 27, 33, 41, 50, 56, 71, 77, 87, 105, 110, 119, 133, 147, 160, 171, 186, 211, 223, 253, 281, 294, 312, 315, 350, 372, 397, 425, 435, 464, 486, 499, 526, 550, 562, 570, 613, 669, 673, 687, 697, 710, 728, 782, 785, 822, 836, 846, 878, 930, 938, 938, 942, 976, 990, 994, 1000, 1017, 1020, 1046, 1047, 1069, 1088, 1104, 1126, 1156, 1183, 1187, 1190, 1209, 1243, 1246, 1252, 1283, 1304, 1321, 1329, 1339, 1346, 1355, 1373, 1405, 1421, 1426, 1450, 1478, 1481, 1489, 1498, 1507, 1509, 1513, 1563, 1616, 1631, 1645, 1678, 1681, 2278, 3011, 3037, 3045, 3091, 3100, 3125, 3140, 3150, 3165, 3166, 3191, 3202, 3204, 3216, 3243, 3777
Zero-point energy: 192.3 kcal/mol
Entropy at 298.15 K (vibrations below 60 cm^-1 counted as 60): 673.4 J/(mol K)
Rotational constants (GHz): 0.260, 0.231, 0.155

## C=Cc1cccc(C#N)c1C(/C=C\CCO)=C(/OC)c1nnno1, C17H16N4O3

Frequencies (harmonic, cm-1): 24, 41, 50, 61, 62, 74, 85, 103, 113, 125, 133, 151, 154, 168, 176, 183, 194, 231, 255, 270, 273, 304, 339, 374, 397, 414, 444, 451, 492, 508, 524, 547, 566, 571, 588, 622, 637, 662, 683, 692, 708, 744, 758, 767, 795, 823, 878, 889, 920, 931, 939, 947, 972, 975, 981, 1000, 1015, 1027, 1043, 1048, 1063, 1086, 1114, 1117, 1125, 1182, 1189, 1192, 1202, 1246, 1251, 1266, 1272, 1283, 1292, 1308, 1330, 1352, 1358, 1395, 1423, 1438, 1446, 1450, 1472, 1480, 1486, 1498, 1505, 1519, 1521, 1568, 1617, 1632, 1669, 1677, 1688, 2283, 3008, 3024, 3041, 3064, 3084, 3119, 3140, 3149, 3162, 3164, 3165, 3190, 3204, 3217, 3245, 3750
Zero-point energy: 192.4 kcal/mol
Entropy at 298.15 K (vibrations below 60 cm^-1 counted as 60): 663.1 J/(mol K)
Rotational constants (GHz): 0.332, 0.220, 0.168

## C=Cc1cccc(C#N)c1C(/C=C\CCO)=C(\OC)c1nnno1, C17H16N4O3

Frequencies (harmonic, cm-1): 34, 46, 49, 56, 61, 69, 72, 88, 100, 123, 126, 145, 152, 163, 179, 181, 203, 217, 262, 281, 293, 306, 324, 384, 410, 410, 431, 456, 486, 524, 535, 552, 558, 567, 575, 628, 660, 682, 686, 692, 716, 733, 756, 779, 805, 825, 851, 864, 914, 929, 938, 940, 984, 987, 997, 1000, 1012, 1037, 1045, 1050, 1062, 1083, 1102, 1107, 1138, 1178, 1189, 1191, 1200, 1230, 1238, 1251, 1274, 1283, 1300, 1323, 1343, 1350, 1364, 1396, 1418, 1428, 1432, 1450, 1477, 1482, 1491, 1495, 1502, 1508, 1514, 1560, 1612, 1629, 1650, 1678, 1692, 2276, 3018, 3033, 3052, 3100, 3109, 3115, 3150, 3151, 3162, 3162, 3174, 3192, 3204, 3216, 3243, 3733
Zero-point energy: 192.5 kcal/mol
Entropy at 298.15 K (vibrations below 60 cm^-1 counted as 60): 667.6 J/(mol K)
Rotational constants (GHz): 0.330, 0.207, 0.193